## Computed conformers (gas phase, atoms numbered as in the SMILES, hydrogens last, ±0.1 kcal/mol)

### CCc1ccccc1CO

conformer	shape	ΔE (kcal/mol)
1	C1-C2-C3-C4 88°; C7-C8-C9-O10 107°; C8-C9-O10-H22 -49°	0.00
2	C1-C2-C3-C4 79°; C7-C8-C9-O10 -113°; C8-C9-O10-H22 -179°	1.16
3	C1-C2-C3-C4 0°; C7-C8-C9-O10 0°; C8-C9-O10-H22 -180°	1.65
4	C1-C2-C3-C4 5°; C7-C8-C9-O10 -106°; C8-C9-O10-H22 -177°	1.97

### CCc1ccccc1F

conformer	shape	ΔE (kcal/mol)
1	C1-C2-C3-C4 -101°	0.00
2	C1-C2-C3-C4 -1°	0.61

### CCc1ccccc1OC

conformer	shape	ΔE (kcal/mol)
1	C1-C2-C3-C4 101°; C7-C8-O9-C10 0°	0.00
2	C1-C2-C3-C4 0°; C7-C8-O9-C10 1°	0.58

### CN(C)c1ccccc1C(=O)O

conformer	shape	ΔE (kcal/mol)
1	C1-N2-C4-C5 -63°; C8-C9-C10-O11 0°; C9-C10-O12-H23 0°	0.00
2	C1-N2-C4-C5 138°; C8-C9-C10-O11 150°; C9-C10-O12-H23 175°	4.06

### CN(C)c1ccccc1C(F)(F)F

conformer	shape	ΔE (kcal/mol)
1	C1-N2-C4-C5 83°; C8-C9-C10-F11 116°	0.00
2	C1-N2-C4-C5 51°; C8-C9-C10-F11 120°	0.03

### CN(C)c1ccccc1CN

conformer	shape	ΔE (kcal/mol)
1	C1-N2-C4-C5 -99°; C8-C9-C10-N11 -112°; C9-C10-N11-H24 -58°	0.00
2	C1-N2-C4-C5 111°; C8-C9-C10-N11 -84°; C9-C10-N11-H24 57°	0.27
3	C1-N2-C4-C5 -20°; C8-C9-C10-N11 30°; C9-C10-N11-H24 -178°	0.57